Relaxed molecules: computed positions (bohr); atoms in the order of the SMILES, hydrogens last

CC(=O)C#CCc1ccc(C(F)(F)F)cc1:

| atom | x (bohr) | y (bohr) | z (bohr) |
| --- | --- | --- | --- |
| C1 | 0.285 | 10.050 | -0.750 |
| C2 | -1.219 | 7.661 | -0.460 |
| O3 | -3.489 | 7.560 | -0.743 |
| C4 | 0.219 | 5.407 | 0.189 |
| C5 | 1.417 | 3.536 | 0.725 |
| C6 | 2.769 | 1.224 | 1.368 |
| C7 | 1.353 | -1.188 | 0.758 |
| C8 | -1.179 | -1.197 | 0.055 |
| C9 | -2.411 | -3.462 | -0.447 |
| C10 | -1.110 | -5.732 | -0.244 |
| C11 | -2.416 | -8.162 | -0.883 |
| F12 | -4.871 | -8.102 | -0.286 |
| F13 | -2.281 | -8.673 | -3.363 |
| F14 | -1.394 | -10.132 | 0.326 |
| C15 | 1.424 | -5.748 | 0.451 |
| C16 | 2.641 | -3.482 | 0.951 |
| H17 | 1.670 | 9.812 | -2.255 |
| H18 | 1.324 | 10.431 | 0.987 |
| H19 | -0.977 | 11.608 | -1.185 |
| H20 | 4.587 | 1.213 | 0.395 |
| H21 | 3.193 | 1.265 | 3.388 |
| H22 | -2.194 | 0.570 | -0.104 |
| H23 | -4.381 | -3.459 | -0.985 |
| H24 | 2.431 | -7.515 | 0.612 |
| H25 | 4.611 | -3.494 | 1.501 |

C=CC/C=C\[C@@H](Br)OC=C:

| atom | x (bohr) | y (bohr) | z (bohr) |
| --- | --- | --- | --- |
| C1 | 1.284 | 0.651 | -4.782 |
| C2 | 2.130 | 2.578 | -3.403 |
| C3 | 0.724 | 3.840 | -1.274 |
| C4 | -1.995 | 3.072 | -1.047 |
| C5 | -2.854 | 1.198 | 0.403 |
| C6 | -1.193 | -0.472 | 1.920 |
| Br7 | -0.855 | 0.973 | 5.393 |
| O8 | -2.276 | -2.846 | 2.015 |
| C9 | -0.789 | -4.831 | 2.742 |
| C10 | 1.582 | -4.757 | 3.567 |
| H11 | -0.565 | -0.163 | -4.467 |
| H12 | 2.434 | -0.156 | -6.263 |
| H13 | 3.998 | 3.330 | -3.782 |
| H14 | 1.724 | 3.479 | 0.497 |
| H15 | 0.818 | 5.882 | -1.548 |
| H16 | -3.351 | 4.129 | -2.156 |
| H17 | -4.851 | 0.773 | 0.520 |
| H18 | 0.744 | -0.551 | 1.242 |
| H19 | -1.835 | -6.570 | 2.552 |
| H20 | 2.638 | -3.036 | 3.842 |
| H21 | 2.485 | -6.524 | 4.030 |

C=Cc1cc(C(F)(F)F)n[nH]1:

| atom | x (bohr) | y (bohr) | z (bohr) |
| --- | --- | --- | --- |
| C1 | -5.431 | -1.962 | -1.663 |
| C2 | -3.781 | -1.600 | 0.216 |
| C3 | -1.275 | -0.516 | -0.047 |
| C4 | 0.557 | -0.064 | 1.760 |
| C5 | 2.574 | 1.000 | 0.408 |
| C6 | 5.071 | 1.854 | 1.401 |
| F7 | 5.180 | 1.502 | 3.905 |
| F8 | 6.990 | 0.579 | 0.373 |
| F9 | 5.485 | 4.302 | 0.962 |
| N10 | 2.077 | 1.210 | -2.041 |
| N11 | -0.262 | 0.282 | -2.263 |
| H12 | -7.260 | -2.786 | -1.302 |
| H13 | -5.018 | -1.453 | -3.599 |
| H14 | -4.285 | -2.141 | 2.121 |
| H15 | 0.444 | -0.448 | 3.752 |
| H16 | -1.058 | 0.241 | -3.985 |

C[Si](C)(C)[C@@H](O)[C@H](O)C=O:

| atom | x (bohr) | y (bohr) | z (bohr) |
| --- | --- | --- | --- |
| C1 | 1.866 | 1.034 | 3.709 |
| Si2 | 0.794 | -1.336 | 1.322 |
| C3 | -2.282 | -2.763 | 2.275 |
| C4 | 3.216 | -3.856 | 0.878 |
| C5 | 0.408 | 0.318 | -1.856 |
| O6 | -0.963 | -1.238 | -3.604 |
| C7 | -0.806 | 2.919 | -1.717 |
| O8 | -3.200 | 2.753 | -0.574 |
| C9 | -1.066 | 4.034 | -4.330 |
| O10 | -3.065 | 4.810 | -5.112 |
| H11 | 3.605 | 1.975 | 3.120 |
| H12 | 2.241 | 0.123 | 5.519 |
| H13 | 0.424 | 2.474 | 4.013 |
| H14 | -2.924 | -4.151 | 0.895 |
| H15 | -3.734 | -1.317 | 2.477 |
| H16 | -2.082 | -3.739 | 4.082 |
| H17 | 3.437 | -4.986 | 2.587 |
| H18 | 2.665 | -5.123 | -0.654 |
| H19 | 5.058 | -3.058 | 0.407 |
| H20 | 2.287 | 0.550 | -2.692 |
| H21 | -2.654 | -1.383 | -2.953 |
| H22 | 0.443 | 4.181 | -0.635 |
| H23 | -4.342 | 3.670 | -1.670 |
| H24 | 0.665 | 4.111 | -5.483 |